Reaction enthalpies from bond strengths (calculated, gas phase, 298.15 K, bond dissociation enthalpies in kcal/mol, ±0.5 kcal/mol)

COC(=O)CC(C)(OC)OC + F → CF + COC(=O)CC(OC)OC
Broken: C-C in COC(=O)CC(C)(OC)OC 88.4, F-H in F 136.3
Formed: C-F in CF 110.3, C-H in COC(=O)CC(OC)OC 96.7
ΔH = 224.7 - 207.0 = 17.7 kcal/mol